Conformers (calculated, isolated molecules, atoms numbered as in the SMILES, hydrogens last, ±0.1 kcal/mol)

CC(C)C1(C(=O)O)CCC1

| conformer | shape | energy above the lowest (kcal/mol) |
| --- | --- | --- |
| 1 | C1-C2-C4-C5 64°; C2-C4-C5-O6 89°; C4-C5-O7-H18 178° | 0.00 |
| 2 | C1-C2-C4-C5 -176°; C2-C4-C5-O6 70°; C4-C5-O7-H18 179° | 0.94 |
| 3 | C1-C2-C4-C5 66°; C2-C4-C5-O6 98°; C4-C5-O7-H18 -2° | 3.94 |
| 4 | C1-C2-C4-C5 -64°; C2-C4-C5-O6 -92°; C4-C5-O7-H18 1° | 4.13 |
| 5 | C1-C2-C4-C5 -177°; C2-C4-C5-O6 79°; C4-C5-O7-H18 -1° | 5.07 |

CC(=O)N[C@@H]1C[C@@]1(B(O)OC#N)C(F)(F)F

| conformer | shape | energy above the lowest (kcal/mol) |
| --- | --- | --- |
| 1 | C1-C2-N4-C5 172°; C2-N4-C5-C6 148°; C6-C7-B8-O9 -139°; C7-B8-O9-H24 10°; C7-B8-O10-C11 -177°; hydrogen bond O9-H···O3 1.90 Å | 0.00 |
| 2 | C1-C2-N4-C5 -175°; C2-N4-C5-C6 -56°; C6-C7-B8-O9 176°; C7-B8-O9-H24 0°; C7-B8-O10-C11 -172° | 3.95 |
| 3 | C1-C2-N4-C5 9°; C2-N4-C5-C6 156°; C6-C7-B8-O9 -16°; C7-B8-O9-H24 -177°; C7-B8-O10-C11 -179° | 4.49 |
| 4 | C1-C2-N4-C5 18°; C2-N4-C5-C6 -75°; C6-C7-B8-O9 -180°; C7-B8-O9-H24 0°; C7-B8-O10-C11 -176° | 6.28 |